Computed tautomeric equilibria (isolated molecules, 298.15 K, from a machine-learned potential, ±0.018 eV)

tautomer A       tautomer B         ΔH (A to B) (eV)  ΔG (A to B) (eV)  B at equilibrium (%)
CN(C)c1nc(S)cs1  CN(C)C1=NC(=S)CS1  -0.028            -0.021            69